Calculated bonds broken and formed (isolated molecules, 298.15 K, bond dissociation enthalpies in kcal/mol, from a machine-learned potential, ±0.5 kcal/mol)

COCNS(=O)(=O)CN + hydrogen chloride (Cl) → NCl + COCNS(C)(=O)=O: ΔH 28.4 kcal/mol
  broken: N-C in COCNS(=O)(=O)CN 90.7, Cl-H in hydrogen chloride (Cl) 103.0
  formed: N-Cl in NCl 61.3, C-H in COCNS(C)(=O)=O 104.0